Distorted molecules: calculated positions (Å), relaxed positions (Å), forces (meV/Å, ±9) and work on the way back, half of force times distance (meV); atoms in the order of the SMILES, hydrogens last

# F[C@@H](CCCl)c1cccs1

F1: at (-1.846, -0.966, 1.547); relaxed (-1.875, -0.969, 1.554); force (-325, 60, 683); work (7)
C2: at (-0.770, -0.955, 0.694); relaxed (-0.800, -0.954, 0.664); force (-32, -1056, -910); work (14)
C3: at (-1.352, -1.203, -0.687); relaxed (-1.367, -1.203, -0.723); force (-1113, -1113, -471); work (17)
C4: at (-0.342, -1.211, -1.789); relaxed (-0.316, -1.188, -1.810); force (1319, 1403, -83); work (34)
Cl5: at (0.861, -2.520, -1.573); relaxed (0.884, -2.499, -1.579); force (10, -43, -30); work (0)
C6: at (-0.033, 0.308, 0.773); relaxed (-0.053, 0.328, 0.789); force (-296, 912, 134); work (13)
C7: at (1.287, 0.499, 0.970); relaxed (1.288, 0.478, 1.003); force (1447, -1106, 451); work (20)
C8: at (1.701, 1.864, 0.969); relaxed (1.700, 1.839, 0.998); force (-760, -1700, -141); work (20)
C9: at (0.669, 2.678, 0.743); relaxed (0.657, 2.691, 0.780); force (-1238, 827, -76); work (11)
S10: at (-0.836, 1.828, 0.549); relaxed (-0.821, 1.853, 0.575); force (548, 314, 48); work (9)
H11: at (-0.105, -1.795, 0.947); relaxed (-0.133, -1.767, 0.951); force (-157, 334, 108); work (7)
H12: at (-1.934, -2.168, -0.705); relaxed (-1.893, -2.157, -0.718); force (692, 798, 260); work (17)
H13: at (-2.093, -0.438, -0.934); relaxed (-2.094, -0.416, -0.943); force (93, 206, 194); work (1)
H14: at (-0.763, -1.336, -2.778); relaxed (-0.759, -1.347, -2.787); force (-192, -96, 16); work (0)
H15: at (0.246, -0.240, -1.779); relaxed (0.244, -0.256, -1.811); force (-641, -1178, -66); work (11)
H16: at (1.979, -0.348, 1.152); relaxed (1.951, -0.362, 1.151); force (-553, 671, -188); work (3)
H17: at (2.680, 2.155, 1.152); relaxed (2.715, 2.166, 1.157); force (1475, 593, 220); work (30)
H18: at (0.716, 3.750, 0.766); relaxed (0.674, 3.768, 0.749); force (-276, 175, -151); work (9)

Sum of the work: 222 meV. Energy above the relaxed shape: 224 meV

# OC/C=C(\O)CO

O1: at (-2.133, 0.324, 1.046); relaxed (-2.133, 0.324, 1.046); force (1, -3, -10); work (0)
C2: at (-1.952, 0.190, -0.373); relaxed (-1.952, 0.190, -0.373); force (-5, -1, 0); work (0)
C3: at (-0.574, -0.277, -0.734); relaxed (-0.574, -0.277, -0.734); force (25, 6, 17); work (0)
C4: at (0.525, 0.146, -0.096); relaxed (0.525, 0.146, -0.096); force (-32, 31, -43); work (0)
O5: at (0.506, 1.001, 0.963); relaxed (0.506, 1.001, 0.963); force (16, 0, -44); work (0)
C6: at (1.924, -0.243, -0.442); relaxed (1.924, -0.243, -0.442); force (123, 209, 879); work (0)
O7: at (2.585, -0.782, 0.718); relaxed (2.594, -0.829, 0.659); force (510, -3402, -4764); work (223)
H8: at (-2.029, -0.550, 1.431); relaxed (-2.029, -0.550, 1.431); force (-4, -6, 4); work (0)
H9: at (-2.150, 1.188, -0.767); relaxed (-2.150, 1.188, -0.767); force (-3, -4, 2); work (0)
H10: at (-2.706, -0.482, -0.783); relaxed (-2.706, -0.482, -0.783); force (2, 5, -2); work (0)
H11: at (-0.455, -0.976, -1.548); relaxed (-0.455, -0.976, -1.548); force (-6, -5, -6); work (0)
H12: at (-0.411, 1.067, 1.270); relaxed (-0.411, 1.067, 1.270); force (-22, 0, -1); work (0)
H13: at (1.918, -0.976, -1.244); relaxed (1.918, -0.976, -1.244); force (150, -145, 237); work (0)
H14: at (2.460, 0.647, -0.787); relaxed (2.460, 0.647, -0.787); force (-1, -33, -19); work (0)
H15: at (2.482, -0.231, 1.402); relaxed (2.482, -0.231, 1.402); force (-756, 3347, 3748); work (0)

Sum of the work: 223 meV. Energy above the relaxed shape: 206 meV

# C/N=C(/C#N)CC=O

C1: at (0.643, -1.669, -0.850); relaxed (0.643, -1.669, -0.850); force (16, -42, 7); work (0)
N2: at (-0.661, -1.300, -0.336); relaxed (-0.661, -1.300, -0.336); force (-4, -206, -146); work (0)
C3: at (-0.792, -0.255, 0.377); relaxed (-0.792, -0.255, 0.377); force (-211, 295, 218); work (0)
C4: at (-2.137, 0.072, 0.812); relaxed (-2.137, 0.072, 0.812); force (-11149, 3624, 3903); work (0)
N5: at (-3.489, 0.524, 1.291); relaxed (-3.179, 0.411, 1.187); force (11341, -3741, -3995); work (2177)
C6: at (0.280, 0.728, 0.808); relaxed (0.280, 0.728, 0.808); force (41, 42, -2); work (0)
C7: at (0.537, 1.734, -0.294); relaxed (0.537, 1.734, -0.294); force (-73, 22, 4); work (0)
O8: at (1.594, 1.834, -0.862); relaxed (1.594, 1.834, -0.862); force (57, -11, -15); work (0)
H9: at (0.904, -2.640, -0.429); relaxed (0.904, -2.640, -0.429); force (-7, 21, -1); work (0)
H10: at (1.443, -0.957, -0.658); relaxed (1.443, -0.957, -0.658); force (2, 12, 3); work (0)
H11: at (0.544, -1.807, -1.925); relaxed (0.544, -1.807, -1.925); force (-10, 5, -12); work (0)
H12: at (-0.074, 1.261, 1.690); relaxed (-0.074, 1.261, 1.690); force (-12, 14, 10); work (0)
H13: at (1.210, 0.219, 1.045); relaxed (1.210, 0.219, 1.045); force (5, -16, 13); work (0)
H14: at (-0.318, 2.376, -0.566); relaxed (-0.318, 2.376, -0.566); force (4, -20, 12); work (0)

Sum of the work: 2177 meV. Energy above the relaxed shape: 3284 meV

# C=CO[C@@H](/C=C/CCO)S(C)(=O)=O

C1: at (2.405, -1.843, 2.684); relaxed (2.339, -1.844, 2.816); force (3845, -5934, 9403); work (497)
C2: at (1.723, -1.046, 2.064); relaxed (1.671, -1.014, 2.025); force (-6227, 6356, -6974); work (400)
O3: at (1.874, -1.097, 0.569); relaxed (1.879, -1.044, 0.663); force (-164, 725, 1905); work (108)
C4: at (0.837, -0.439, -0.241); relaxed (0.916, -0.436, -0.158); force (1599, 1426, 7604); work (381)
C5: at (-0.498, -0.810, 0.194); relaxed (-0.524, -0.693, 0.122); force (-2622, 1308, -5047); work (292)
C6: at (-1.372, -0.882, -0.968); relaxed (-1.372, -0.935, -0.879); force (3754, -493, 5317); work (250)
C7: at (-2.745, -0.834, -0.758); relaxed (-2.854, -0.869, -0.754); force (-6041, -397, 475); work (337)
C8: at (-3.408, 0.666, -1.271); relaxed (-3.346, 0.445, -1.375); force (3319, -8602, -6691); work (1401)
O9: at (-2.860, 1.544, -0.612); relaxed (-2.850, 1.579, -0.702); force (4752, 6628, 3789); work (-31)
S10: at (1.246, 1.454, -0.102); relaxed (1.120, 1.380, -0.149); force (-9389, -3571, -4598); work (832)
C11: at (2.783, 1.520, -0.540); relaxed (2.804, 1.599, -0.625); force (5388, 3869, -963); work (250)
O12: at (0.276, 1.943, -1.215); relaxed (0.273, 1.898, -1.191); force (3338, -431, 2896); work (39)
O13: at (0.985, 1.849, 1.212); relaxed (0.963, 1.853, 1.196); force (258, 1287, 2475); work (-20)
H14: at (2.178, -1.887, 3.958); relaxed (2.201, -1.778, 3.883); force (771, 358, -3819); work (172)
H15: at (3.122, -2.638, 2.430); relaxed (3.025, -2.574, 2.414); force (-584, 854, -525); work (60)
H16: at (0.883, -0.265, 2.394); relaxed (0.994, -0.254, 2.387); force (2343, -1985, -500); work (121)
H17: at (1.083, -0.776, -1.119); relaxed (1.161, -0.731, -1.178); force (961, -1266, -5241); work (164)
H18: at (-0.947, -0.591, 1.147); relaxed (-0.890, -0.525, 1.126); force (204, -79, 202); work (1)
H19: at (-0.931, -1.102, -1.908); relaxed (-0.972, -1.058, -1.882); force (145, 143, -809); work (-10)
H20: at (-3.202, -0.767, 0.326); relaxed (-3.150, -0.895, 0.294); force (1707, -551, -1673); work (106)
H21: at (-3.275, -1.727, -1.275); relaxed (-3.330, -1.703, -1.274); force (514, 1547, 550); work (5)
H22: at (-3.100, 0.582, -2.375); relaxed (-3.082, 0.469, -2.437); force (-571, 690, 877); work (-71)
H23: at (-4.364, 0.446, -1.253); relaxed (-4.431, 0.494, -1.301); force (-4942, 70, 858); work (147)
H24: at (-1.891, 1.556, -0.894); relaxed (-1.907, 1.671, -0.884); force (-1454, 534, 955); work (47)
H25: at (2.914, 1.197, -1.569); relaxed (2.939, 1.222, -1.636); force (-164, 60, -13); work (-1)
H26: at (3.527, 0.964, 0.124); relaxed (3.436, 1.075, 0.085); force (-1276, 1157, -587); work (134)
H27: at (2.859, 2.828, -0.556); relaxed (2.986, 2.671, -0.589); force (537, -3705, 133); work (323)

Sum of the work: 5932 meV. Energy above the relaxed shape: 6243 meV

# COC(=O)[C@@H](C)OS(C)(=O)=O

C1: at (-0.084, -0.193, 3.179); relaxed (-0.086, -0.180, 3.184); force (-525, 2226, -276); work (14)
O2: at (-0.125, -0.899, 1.929); relaxed (-0.191, -0.882, 1.937); force (-374, -2094, 500); work (-3)
C3: at (-0.213, -0.135, 0.783); relaxed (-0.284, -0.096, 0.864); force (464, -25922, 521); work (-501)
O4: at (-0.254, 0.873, 0.896); relaxed (-0.303, 1.106, 0.895); force (-1055, 29784, 1194); work (3495)
C5: at (-0.334, -0.981, -0.411); relaxed (-0.418, -0.946, -0.386); force (-6652, 2865, -903); work (318)
C6: at (-1.786, -1.481, -0.605); relaxed (-1.832, -1.471, -0.526); force (-1858, 688, 1457); work (104)
O7: at (-0.215, -0.203, -1.553); relaxed (-0.163, -0.162, -1.557); force (1865, 1510, -1699); work (83)
S8: at (1.272, 0.319, -1.831); relaxed (1.334, 0.304, -1.850); force (4976, -3221, -3344); work (210)
C9: at (1.202, 2.043, -1.794); relaxed (1.161, 2.047, -1.767); force (-2609, -991, 2128); work (80)
O10: at (2.120, -0.239, -0.724); relaxed (2.158, -0.156, -0.779); force (-2201, 1708, -2468); work (97)
O11: at (1.699, 0.003, -3.266); relaxed (1.622, -0.061, -3.191); force (-1892, 657, 4629); work (225)
H12: at (-0.129, -0.971, 3.925); relaxed (-0.051, -0.948, 3.946); force (821, -118, 189); work (33)
H13: at (0.853, 0.497, 3.142); relaxed (0.820, 0.419, 3.197); force (-1695, -1308, 660); work (97)
H14: at (-1.045, 0.456, 3.474); relaxed (-0.948, 0.466, 3.324); force (1943, -1097, -1365); work (191)
H15: at (0.291, -1.686, -0.272); relaxed (0.301, -1.760, -0.325); force (4467, -5220, -59); work (217)
H16: at (-2.587, -0.644, -0.624); relaxed (-2.534, -0.642, -0.585); force (1772, -814, -350); work (39)
H17: at (-1.993, -2.127, -1.477); relaxed (-1.911, -2.067, -1.431); force (656, 326, 510); work (48)
H18: at (-2.091, -1.964, 0.328); relaxed (-2.077, -2.091, 0.333); force (179, -589, -254); work (38)
H19: at (2.096, 2.494, -1.971); relaxed (2.139, 2.463, -1.993); force (2644, 715, -631); work (53)
H20: at (0.451, 2.374, -2.457); relaxed (0.437, 2.346, -2.519); force (-779, 249, -815); work (27)
H21: at (0.883, 2.208, -0.778); relaxed (0.829, 2.310, -0.768); force (-144, 647, 380); work (39)

Sum of the work: 4905 meV. Energy above the relaxed shape: 4432 meV

# Cc1ccc(S)cc1

C1: at (0.881, -1.881, 1.340); relaxed (0.940, -1.945, 1.302); force (1536, -5381, -1029); work (237)
C2: at (0.406, -0.820, 0.536); relaxed (0.414, -0.789, 0.499); force (-1419, 4634, -2902); work (120)
C3: at (1.250, -0.120, -0.417); relaxed (1.228, -0.120, -0.414); force (-3368, 182, 506); work (38)
C4: at (0.735, 0.942, -1.228); relaxed (0.757, 0.963, -1.144); force (-1745, -2533, 4567); work (146)
C5: at (-0.535, 1.426, -0.910); relaxed (-0.555, 1.404, -0.973); force (-852, 800, -1561); work (49)
S6: at (-1.099, 2.796, -1.973); relaxed (-1.095, 2.781, -1.935); force (-466, -709, 1024); work (24)
C7: at (-1.437, 0.813, -0.006); relaxed (-1.380, 0.745, -0.065); force (1932, -226, -897); work (89)
C8: at (-0.938, -0.289, 0.655); relaxed (-0.894, -0.338, 0.658); force (440, -2134, 1639); work (64)
H9: at (0.144, -2.683, 1.624); relaxed (0.138, -2.628, 1.575); force (301, 1054, -350); work (37)
H10: at (1.401, -1.659, 2.212); relaxed (1.409, -1.599, 2.224); force (703, 1000, 1704); work (43)
H11: at (1.697, -2.510, 0.754); relaxed (1.687, -2.504, 0.741); force (-1520, 1202, 885); work (5)
H12: at (2.219, -0.446, -0.587); relaxed (2.248, -0.453, -0.563); force (1710, -647, -208); work (25)
H13: at (1.351, 1.405, -1.873); relaxed (1.406, 1.461, -1.852); force (1789, 1520, -2279); work (68)
H14: at (-2.363, 2.735, -1.478); relaxed (-2.353, 2.792, -1.488); force (456, 253, -368); work (11)
H15: at (-2.460, 1.121, 0.082); relaxed (-2.400, 1.072, 0.078); force (-161, 192, 143); work (-10)
H16: at (-1.601, -0.861, 1.370); relaxed (-1.551, -0.842, 1.355); force (662, 794, -873); work (31)

Sum of the work: 977 meV. Energy above the relaxed shape: 979 meV